Enthalpies of isomers of C12H12O3, computed (isolated molecules, 298.15 K, ±0.2 kcal/mol)

| isomer | enthalpy above the lowest of these (kcal/mol) |
| --- | --- |
| CC(=O)O[C@H]1C=C[C@@H](c2ccco2)C=C1 | 0.0 |
| CC(=O)O[C@H]1C=C[C@H](c2ccco2)C=C1 | 0.2 |